# Calculated bond dissociation enthalpy by substituent (isolated molecules, 298.15 K, ±1.9 kJ/mol)

substituent      molecule            product                      bond dissociation enthalpy (kJ/mol)
methylsulfonyl   CS(=O)(=O)CC(N)CCN  CS(=O)(=O)CC(N)[CH]CN + [H]  413.2
carboxy          NCCC(N)CC(=O)O      NC[CH]C(N)CC(=O)O + [H]      414.4
acetamido        CC(=O)NCC(N)CCN     CC(=O)NCC(N)[CH]CN + [H]     415.2
methoxycarbonyl  COC(=O)CC(N)CCN     COC(=O)CC(N)[CH]CN + [H]     417.6
formyl           NCCC(N)CC=O         NC[CH]C(N)CC=O + [H]         418.2
dimethylamino    CN(C)CC(N)CCN       CN(C)CC(N)[CH]CN + [H]       420.8
methyl           CCC(N)CCN           CCC(N)[CH]CN + [H]           421.4
chloro           NCCC(N)CCl          NC[CH]C(N)CCl + [H]          421.7